## Heats of reaction (computed, isolated molecules, 298.15 K, machine-learned potential, ±0.7 kcal/mol)

reaction	type	heat of reaction (kcal/mol)	ΔG (kcal/mol)
COCC=CCC(F)(F)F ⇌ COCC=C=CC(F)(F)F + [H][H]	reverse of the hydrogenation of the C=C bond	43.7	34.8
ClCOCC=C=CC1CO1 + Cl ⇌ COCC=C=CC1CO1 + ClCl	reverse of the chlorination of a saturated carbon	31.6	30.9
COc1ccc(C=CC(Cl)Br)cc1 ⇌ COc1ccc(C=C=CBr)cc1 + Cl	reverse of the addition of hydrogen chloride to the C=C bond	24.2	13.3
COc1ccc(C=C=CC(C)C)c(Cl)c1 + Cl ⇌ COc1ccc(C=C=CC(C)C)cc1 + ClCl	reverse of the chlorination of the aromatic ring	29.2	28.5
ClCOc1ccc(C=C=CCc2ccccc2)cc1 + Cl ⇌ COc1ccc(C=C=CCc2ccccc2)cc1 + ClCl	reverse of the chlorination of a saturated carbon	30.2	29.2
COc1ccc(C(Br)C=CN)cc1 ⇌ COc1ccc(C=C=CN)cc1 + Br	reverse of the addition of hydrogen bromide to the C=C bond	27.7	16.5
COc1ccc(C=C2CC=CCC2Oc2ccccc2)cc1 ⇌ COc1ccc(C=C=COc2ccccc2)cc1 + C=CC=C	reverse of the Diels-Alder reaction with 1,3-butadiene	54.1	38.6
COc1ccc(C=C=CS)cc1Cl + Cl ⇌ COc1ccc(C=C=CS)cc1 + ClCl	reverse of the chlorination of the aromatic ring	27.6	26.8
Nc1ccc(C=C=Cc2ccc(OCCl)cc2)cc1 + Cl ⇌ COc1ccc(C=C=Cc2ccc(N)cc2)cc1 + ClCl	reverse of the chlorination of a saturated carbon	30.2	29.3
C=C=CP(C)C + CC(F)(F)F ⇌ CP(C)C=C=CC(F)(F)F + C	reverse of the exchange of groups with methane	0.6	2.1
CS(=O)(=O)C=CCC(F)F ⇌ CS(=O)(=O)C=C=CC(F)F + [H][H]	reverse of the hydrogenation of the C=C bond	44.2	35.2
CS(=O)(=O)C1CC=CCC1=CC1CCC1 ⇌ CS(=O)(=O)C=C=CC1CCC1 + C=CC=C	reverse of the Diels-Alder reaction with 1,3-butadiene	52.9	37.6